**Bond dissociation enthalpies (calculated, isolated molecules, 298.15 K, ±0.5 kcal/mol)**

**CCCCC(C)C1CC1**

bond: radicals formed | bond dissociation enthalpy (kcal/mol)
C-C: methyl radical ([CH3]) + [CH2]CCC(C)C1CC1 | 89.4
C-C: ethyl radical ([CH2]C) + [CH2]CC(C)C1CC1 | 88.0
C-C: [CH2]CC + [CH2]C(C)C1CC1 | 88.7
C-C: [CH2]CCC + C[CH]C1CC1 | 85.8
C-C: CCCC[CH]C1CC1 + methyl radical ([CH3]) | 86.7
C-C: C[CH]CCCC + [CH]1CC1 | 97.0
C-H: [CH2]CCCC(C)C1CC1 + hydrogen atom ([H]) | 101.4
C-H: C[CH]CCC(C)C1CC1 + hydrogen atom ([H]) | 98.8
C-H: CC[CH]CC(C)C1CC1 + hydrogen atom ([H]) | 98.7
C-H: CCC[CH]C(C)C1CC1 + hydrogen atom ([H]) | 99.0
C-H: CCCC[C](C)C1CC1 + hydrogen atom ([H]) | 95.8
C-H: [CH2]C(CCCC)C1CC1 + hydrogen atom ([H]) | 101.7
C-H: CCCCC(C)[C]1CC1 + hydrogen atom ([H]) | 106.3
C-H: CCCCC(C)C1[CH]C1 + hydrogen atom ([H]) | 108.6

**C=Cc1cccc2ccc(C=O)cc12**

C-C: vinyl radical ([CH]=C) + O=Cc1ccc2ccc[c]c2c1 | 115.1
C-C: C=Cc1cccc2cc[c]cc12 + formyl radical ([CH]=O) | 99.8
C-H: [CH]=Cc1cccc2ccc(C=O)cc12 + hydrogen atom ([H]) | 111.6
C-H: C=[C]c1cccc2ccc(C=O)cc12 + hydrogen atom ([H]) | 98.9
C-H: C=Cc1[c]ccc2ccc(C=O)cc12 + hydrogen atom ([H]) | 112.9
C-H: C=Cc1c[c]cc2ccc(C=O)cc12 + hydrogen atom ([H]) | 112.8
C-H: C=Cc1cc[c]c2ccc(C=O)cc12 + hydrogen atom ([H]) | 113.5
C-H: C=Cc1cccc2[c]cc(C=O)cc12 + hydrogen atom ([H]) | 113.1
C-H: C=Cc1cccc2c[c]c(C=O)cc12 + hydrogen atom ([H]) | 114.3
C-H: C=Cc1cccc2ccc([C]=O)cc12 + hydrogen atom ([H]) | 91.0
C-H: C=Cc1cccc2ccc(C=O)[c]c12 + hydrogen atom ([H]) | 112.5